**Computed conformers (gas phase, atoms numbered as in the SMILES, hydrogens last, ±0.1 kcal/mol)**

COC(=O)c1coc(C(=O)Nc2nncs2)c1:

conformer  shape                                                                                           relative energy (kcal/mol)
1          C1-O2-C3-O4 0°; O2-C3-C5-C6 0°; O7-C8-C9-O10 180°; C8-C9-N11-C12 180°; C9-N11-C12-N13 180°      0.00
2          C1-O2-C3-O4 0°; O2-C3-C5-C6 -180°; O7-C8-C9-O10 180°; C8-C9-N11-C12 -180°; C9-N11-C12-N13 180°  0.00
3          C1-O2-C3-O4 0°; O2-C3-C5-C6 179°; O7-C8-C9-O10 179°; C8-C9-N11-C12 -180°; C9-N11-C12-N13 180°   1.06
4          C1-O2-C3-O4 0°; O2-C3-C5-C6 0°; O7-C8-C9-O10 0°; C8-C9-N11-C12 -180°; C9-N11-C12-N13 180°       2.71
5          C1-O2-C3-O4 0°; O2-C3-C5-C6 178°; O7-C8-C9-O10 -7°; C8-C9-N11-C12 179°; C9-N11-C12-N13 180°     3.01

COc1cc(NCCc2nnn[nH]2)ccn1:

conformer  shape                                                                                        relative energy (kcal/mol)
1          C1-O2-C3-C4 179°; C4-C5-N6-C7 24°; C5-N6-C7-C8 58°; N6-C7-C8-C9 51°; C7-C8-C9-N10 87°        0.00
2          C1-O2-C3-C4 -179°; C4-C5-N6-C7 -152°; C5-N6-C7-C8 57°; N6-C7-C8-C9 53°; C7-C8-C9-N10 95°     0.44
3          C1-O2-C3-C4 -180°; C4-C5-N6-C7 -13°; C5-N6-C7-C8 85°; N6-C7-C8-C9 62°; C7-C8-C9-N10 117°     0.66
4          C1-O2-C3-C4 -179°; C4-C5-N6-C7 -19°; C5-N6-C7-C8 177°; N6-C7-C8-C9 -67°; C7-C8-C9-N10 -143°  0.81

NNC#CCC(=O)Nc1nn[nH]n1:

conformer  shape                                                                   relative energy (kcal/mol)
1          H14-N1-N2-C3 28°; C4-C5-C6-O7 -120°; C5-C6-N8-C9 0°; C6-N8-C9-N10 35°   0.00
2          H14-N1-N2-C3 33°; C4-C5-C6-O7 114°; C5-C6-N8-C9 -1°; C6-N8-C9-N10 149°  0.06
3          H14-N1-N2-C3 83°; C4-C5-C6-O7 117°; C5-C6-N8-C9 -1°; C6-N8-C9-N10 147°  0.20
4          H14-N1-N2-C3 84°; C4-C5-C6-O7 -2°; C5-C6-N8-C9 0°; C6-N8-C9-N10 179°    0.43
5          H14-N1-N2-C3 85°; C4-C5-C6-O7 -1°; C5-C6-N8-C9 -1°; C6-N8-C9-N10 -3°    0.69

CN(/C=C\S)Cc1ccncc1:

conformer  shape                                                                  relative energy (kcal/mol)
1          C1-N2-C3-C4 -160°; C3-C4-S5-H18 15°; C1-N2-C6-C7 76°; N2-C6-C7-C8 19°  0.00
2          C1-N2-C3-C4 84°; C3-C4-S5-H18 8°; C1-N2-C6-C7 -170°; N2-C6-C7-C8 26°   0.02
3          C1-N2-C3-C4 154°; C3-C4-S5-H18 -16°; C1-N2-C6-C7 63°; N2-C6-C7-C8 83°  0.44
4          C1-N2-C3-C4 3°; C3-C4-S5-H18 115°; C1-N2-C6-C7 67°; N2-C6-C7-C8 -150°  1.43

Cc1ccc(CC(=O)O/N=C/S(C)(=O)=O)cc1:

conformer  shape                                                                                           relative energy (kcal/mol)
1          C4-C5-C6-C7 105°; C5-C6-C7-O8 93°; C6-C7-O9-N10 175°; C7-O9-N10-C11 -180°; N10-C11-S12-C13 1°   0.00
2          C4-C5-C6-C7 111°; C5-C6-C7-O8 91°; C6-C7-O9-N10 174°; C7-O9-N10-C11 -180°; N10-C11-S12-C13 -1°  0.01
3          C4-C5-C6-C7 105°; C5-C6-C7-O8 98°; C6-C7-O9-N10 177°; C7-O9-N10-C11 -177°; N10-C11-S12-C13 0°   0.01
4          C4-C5-C6-C7 66°; C5-C6-C7-O8 -95°; C6-C7-O9-N10 -176°; C7-O9-N10-C11 178°; N10-C11-S12-C13 0°   0.01
5          C4-C5-C6-C7 -87°; C5-C6-C7-O8 3°; C6-C7-O9-N10 -179°; C7-O9-N10-C11 180°; N10-C11-S12-C13 0°    0.68

CC(C)(COC(F)(F)F)c1cccc(C#N)c1:

conformer  shape                                                                       relative energy (kcal/mol)
1          C1-C2-C4-O5 62°; C2-C4-O5-C6 175°; C4-O5-C6-F7 179°; C1-C2-C10-C11 179°     0.00
2          C1-C2-C4-O5 -60°; C2-C4-O5-C6 -180°; C4-O5-C6-F7 61°; C1-C2-C10-C11 175°    0.02
3          C1-C2-C4-O5 -62°; C2-C4-O5-C6 176°; C4-O5-C6-F7 59°; C1-C2-C10-C11 4°       0.06
4          C1-C2-C4-O5 60°; C2-C4-O5-C6 -179°; C4-O5-C6-F7 60°; C1-C2-C10-C11 8°       0.14
5          C1-C2-C4-O5 -173°; C2-C4-O5-C6 -175°; C4-O5-C6-F7 -59°; C1-C2-C10-C11 170°  0.23